## Geometry (computed, gas phase, Å, at the energy minimum)

32
C11H16BrN3O
H -3.1243 -1.5298 0.3392
N 2.4822 1.1743 1.9338
H 2.7201 3.7531 3.7336
C 0.6359 -0.5518 -0.7170
C -1.4814 0.7290 -0.4219
C 2.6897 1.7201 3.1136
H 1.5480 -0.8575 -0.2144
H -2.0378 0.8652 0.5061
C -2.8978 -1.5631 -0.7291
H -2.7243 -3.2624 -2.0993
H -3.8094 -1.3150 -1.2699
H -0.4333 -2.8253 -2.2063
H 2.2342 3.0831 -0.8158
C -2.3409 -2.9616 -1.1256
C 2.2583 2.2589 1.1303
C -0.7858 -2.8353 -1.1751
H -2.6545 -3.7228 -0.4132
H -0.6662 -1.5807 0.5488
H 0.2155 0.6828 0.9427
H -1.6255 -0.5733 -2.1211
C 1.9595 2.1522 -0.3283
C -1.7253 -0.6475 -1.0340
C 0.0415 0.7610 -0.1360
Br 1.1382 -0.3630 -2.5957
H -0.2870 -3.6520 -0.6566
H 2.5501 1.3388 -0.7550
O 0.5810 1.9690 -0.6108
N 2.3228 3.4237 1.7539
H 2.9068 1.2033 4.0318
C -0.5503 -1.4774 -0.5405
H -1.7365 1.5479 -1.0911
N 2.5966 3.0559 3.0227
SMILES: Br[C@@H]1[C@@H]2CCC[C@H]2C[C@@H]1OCc1nc[nH]n1

32
C11H16BrN3O
H -1.6375 -0.8725 -0.5417
C -0.8886 -0.0994 -0.7259
H -0.0047 -5.1183 -0.3625
Br -0.1370 -1.5369 1.6824
H 1.1601 -0.7655 -0.2707
C 1.2844 1.5234 2.0299
C 0.6917 2.9407 2.2983
H -1.0901 1.9747 -1.2360
C 0.5843 1.1082 0.7490
H -0.1888 3.7115 0.4464
C -0.8066 1.7041 0.8824
C 1.4612 -3.7822 -1.1266
C 0.3279 -0.2918 0.2358
O -0.4658 -0.1574 -2.0789
H -0.2658 -1.3192 -3.6995
H -1.3393 3.6426 1.7787
N -0.7099 -3.5214 -1.4291
H 2.3696 1.5370 1.9465
H -1.7340 -1.6472 -2.7505
H 1.0189 0.8377 2.8341
C -0.5000 3.1271 1.3153
C -0.6665 -1.4190 -2.6935
H -2.5330 1.3279 -0.4465
H 0.3537 3.0188 3.3302
H 2.3751 -4.2330 -0.7816
H -1.3120 1.1822 1.7032
N 0.2473 -4.3040 -0.8915
H 1.4402 3.7177 2.1516
H 1.0621 1.6238 -0.0970
C -0.0011 -2.5529 -1.9857
C -1.4450 1.3168 -0.4403
N 1.3491 -2.6732 -1.8264
SMILES: Br[C@@H]1[C@@H]2CCC[C@H]2C[C@H]1OCc1nc[nH]n1

19
C8H7F2NO
H 2.5288 1.1959 1.1863
H 0.0394 2.6481 -1.9856
F 1.5335 -2.1446 1.0820
C 1.4042 2.0765 -0.4213
C -2.3756 -1.1838 -1.1622
H -2.9454 -0.2578 -1.2020
F 2.1403 -0.6081 2.5038
C 0.7942 0.0437 0.6954
N -0.5656 0.9022 -1.0930
H 2.0619 2.9219 -0.5575
C -1.3537 -1.1124 -0.0654
C 0.2783 1.9249 -1.2173
H 0.2745 -1.2835 2.3567
C -0.3207 -0.0184 -0.1550
H -1.8827 -1.2865 -2.1274
C 1.1079 -1.0222 1.7169
O -1.3546 -1.8844 0.8708
C 1.6630 1.1181 0.5471
H -3.0278 -2.0298 -0.9720
SMILES: CC(=O)c1ncccc1C(F)F